## Calculated bond dissociation enthalpy by substituent (isolated molecules, 298.15 K, ±0.6 kcal/mol)

substituent	molecule	product	bond dissociation enthalpy (kcal/mol)
carboxy	O=C(O)c1cccc(C(=O)OCCl)c1	O=C(O)c1cccc(C(=O)O[CH]Cl)c1 + [H]	97.0
hydroxy	O=C(OCCl)c1cccc(O)c1	O=C(O[CH]Cl)c1cccc(O)c1 + [H]	98.2
acetyl	CC(=O)c1cccc(C(=O)OCCl)c1	CC(=O)c1cccc(C(=O)O[CH]Cl)c1 + [H]	98.3
carbamoyl	NC(=O)c1cccc(C(=O)OCCl)c1	NC(=O)c1cccc(C(=O)O[CH]Cl)c1 + [H]	98.3
methyl	Cc1cccc(C(=O)OCCl)c1	Cc1cccc(C(=O)O[CH]Cl)c1 + [H]	96.8

substituent	molecule	product	bond dissociation enthalpy (kcal/mol)
hydroxy	O=C(NCCO)c1cccc(O)c1	O=[C]NCCO + Oc1c[c]ccc1	102.5
methyl	Cc1cccc(C(=O)NCCO)c1	Cc1c[c]ccc1 + O=[C]NCCO	102.2
methoxycarbonyl	COC(=O)c1cccc(C(=O)NCCO)c1	COC(=O)c1c[c]ccc1 + O=[C]NCCO	102.5
trifluoromethyl	O=C(NCCO)c1cccc(C(F)(F)F)c1	O=[C]NCCO + FC(F)(F)c1c[c]ccc1	101.9
fluoro	O=C(NCCO)c1cccc(F)c1	O=[C]NCCO + Fc1c[c]ccc1	101.6

substituent	molecule	product	bond dissociation enthalpy (kcal/mol)
methyl	CCCCCN(C)C	C[CH]CCCN(C)C + [H]	98.7
dimethylamino	CN(C)CCCCN(C)C	CN(C)[CH]CCCN(C)C + [H]	92.3
hydroxymethyl	CN(C)CCCCCO	CN(C)CCC[CH]CO + [H]	95.7
isopropyl	CC(C)CCCCN(C)C	CC(C)[CH]CCCN(C)C + [H]	98.9
cyclopropyl	CN(C)CCCCC1CC1	CN(C)CCC[CH]C1CC1 + [H]	97.1